**Geometry and vibrations (calculated, isolated molecules, Å, at the energy minimum)**

C1CC[C@H]2[C@H](C1)CON2CO[C@H]1NC[C@H]2CCC[C@H]21, C15H26N2O2:

45
C15H26N2O2
H 0.254 1.259 1.917
C -0.194 -0.729 3.971
H 1.363 -2.601 -0.280
H 0.069 1.908 -4.821
H 1.940 -0.803 4.463
C -0.205 0.817 3.982
C 1.531 1.019 -2.562
H -1.587 -1.954 2.766
H -1.828 1.537 -2.454
H -0.788 3.192 -3.990
H -0.942 1.172 4.704
H -2.128 1.071 -4.125
C -1.561 0.131 2.132
C -0.617 1.247 2.571
H -2.520 0.235 2.645
C -0.628 -0.117 -3.113
C 1.200 -1.334 3.865
H -1.955 -1.871 -3.188
O -0.278 -2.145 -2.084
C -1.346 1.191 -3.374
C 0.862 2.362 -2.874
N 0.884 -1.293 -1.786
C 0.452 0.080 -2.068
H 1.180 -2.382 4.195
H 1.595 3.059 -3.282
C -0.876 -1.140 2.637
H -0.019 0.520 -1.180
H 0.500 2.798 -1.938
C 1.211 -1.526 -0.413
H 0.763 1.221 4.276
H -1.748 0.110 1.061
O 0.193 -1.073 0.460
C -1.346 -1.294 -2.495
C 0.287 -1.626 1.744
H 2.315 1.151 -1.815
H -0.718 -1.126 4.839
H -0.149 -0.460 -4.036
H -1.082 2.232 2.549
H 2.297 -1.759 2.174
H 1.993 0.597 -3.458
H 2.144 -0.992 -0.214
H 0.250 -2.723 1.640
C -0.313 2.221 -3.845
H -1.950 -0.982 -1.635
N 1.496 -1.202 2.440

Vibrational wavenumbers, cm⁻¹: 12, 24, 33, 54, 78, 126, 161, 175, 191, 217, 233, 274, 315, 331, 348, 382, 405, 436, 443, 474, 498, 517, 543, 572, 584, 646, 661, 704, 775, 782, 811, 815, 837, 852, 866, 870, 891, 896, 909, 924, 934, 959, 962, 985, 993, 1010, 1027, 1032, 1044, 1052, 1072, 1073, 1080, 1092, 1101, 1118, 1121, 1136, 1146, 1155, 1174, 1178, 1186, 1205, 1207, 1222, 1235, 1242, 1244, 1274, 1281, 1286, 1296, 1305, 1314, 1324, 1328, 1330, 1333, 1347, 1350, 1359, 1363, 1370, 1374, 1380, 1382, 1393, 1406, 1418, 1425, 1435, 1460, 1487, 1491, 1491, 1492, 1498, 1505, 1508, 1510, 1518, 1527, 2922, 2963, 2996, 3000, 3013, 3019, 3022, 3026, 3031, 3036, 3037, 3043, 3058, 3064, 3076, 3079, 3080, 3082, 3083, 3089, 3093, 3096, 3110, 3112, 3121, 3531
Zero-point energy: 1071 kJ/mol
Entropy at 298.15 K (vibrations below 60 cm^-1 counted as 60): 544.8 J/(mol K)
Rotational constants (GHz): 0.703, 0.217, 0.200

C1CC[C@H]2[C@H](C1)CON2CO[C@@H]1NC[C@@H]2CCC[C@H]21, C15H26N2O2:

45
C15H26N2O2
H 1.922 -0.952 1.678
H -2.046 -3.566 -2.607
H -0.664 -0.976 -0.365
H -2.044 2.220 -0.907
H 0.625 3.131 2.008
C -1.852 -2.738 -0.614
H -0.780 -1.268 2.002
H -0.825 -2.316 -2.451
C -2.640 -0.188 -1.981
C 2.275 -0.635 0.695
H -1.092 -3.450 -0.289
H -1.645 2.521 0.793
O -0.334 1.340 -0.275
H 1.892 -1.342 -0.040
H 4.239 -0.994 -0.231
H 5.044 1.148 1.422
C 0.562 1.460 0.817
H -3.845 -1.904 -2.454
C -1.834 -2.603 -2.140
C -1.730 -1.163 1.477
H -2.821 -3.125 -0.283
H 4.464 1.347 -0.229
H 0.101 1.014 1.702
O -2.193 0.193 1.664
C 3.833 -0.548 0.676
C -1.654 1.770 0.005
C 4.201 0.966 0.759
H -1.666 0.230 -2.246
H -3.411 0.507 -2.317
H -2.465 -1.841 1.919
H -3.679 -0.871 -0.252
N 0.929 2.863 1.085
H 4.257 -1.098 1.515
H 2.752 3.753 1.691
H 2.752 1.362 2.286
C 1.871 0.804 0.436
C 2.402 3.007 0.980
C -2.827 -1.555 -2.650
H -2.732 -1.455 -3.732
C -2.712 -0.408 -0.486
N -2.606 0.757 0.385
C 2.899 1.594 1.223
H 2.673 3.341 -0.025
C -1.622 -1.363 -0.018
H 2.027 1.032 -0.626

Vibrational wavenumbers, cm⁻¹: 15, 29, 45, 74, 96, 116, 128, 144, 194, 212, 233, 268, 293, 314, 328, 339, 401, 431, 436, 468, 477, 521, 544, 562, 587, 618, 652, 667, 718, 757, 770, 802, 823, 854, 863, 867, 882, 892, 915, 927, 939, 954, 970, 974, 993, 994, 998, 1006, 1024, 1042, 1070, 1078, 1081, 1092, 1106, 1124, 1138, 1139, 1151, 1154, 1172, 1174, 1176, 1204, 1214, 1227, 1246, 1254, 1267, 1271, 1285, 1288, 1289, 1307, 1320, 1326, 1327, 1330, 1343, 1352, 1358, 1362, 1364, 1375, 1382, 1386, 1390, 1404, 1410, 1419, 1422, 1433, 1462, 1490, 1491, 1492, 1493, 1501, 1502, 1510, 1518, 1520, 1524, 2984, 2989, 3006, 3016, 3021, 3022, 3027, 3034, 3039, 3040, 3045, 3050, 3065, 3066, 3070, 3073, 3079, 3082, 3089, 3092, 3094, 3102, 3107, 3118, 3125, 3572
Zero-point energy: 1070 kJ/mol
Entropy at 298.15 K (vibrations below 60 cm^-1 counted as 60): 548.9 J/(mol K)
Rotational constants (GHz): 0.645, 0.243, 0.212